Enthalpies of isomers of C15H23N2O2P, computed (gas phase, 298.15 K, ±1.3 kJ/mol)

{"isomer": "C#C[C@H]1CC[C@@]1(O[C@H]1COCC[C@@H]1NC)[P@@](C)CC#N", "delta_h_relative_to_the_lowest_isomer_listed_kj_per_mol": 0.0}
{"isomer": "C#C[C@H]1CC[C@]1(O[C@H]1COCC[C@H]1NC)[P@](C)CC#N", "delta_h_relative_to_the_lowest_isomer_listed_kj_per_mol": 1.6}
{"isomer": "C#C[C@H]1CC[C@@]1(O[C@H]1COCC[C@H]1NC)[P@](C)CC#N", "delta_h_relative_to_the_lowest_isomer_listed_kj_per_mol": 2.1}
{"isomer": "C#C[C@H]1CC[C@]1(O[C@H]1COCC[C@@H]1NC)[P@](C)CC#N", "delta_h_relative_to_the_lowest_isomer_listed_kj_per_mol": 18.9}